A relaxed molecule: calculated positions (Å); atoms in the order of the SMILES, hydrogens last

# COC(=O)COC(=O)CC(=O)OO

Bonds of each atom but hydrogen, with their lengths:
C1: O2 1.44, H14 1.09, H15 1.08, H16 1.08
O2: C1 1.44, C3 1.33
C3: O2 1.33, O4 1.21, C5 1.52
O4: C3 1.21
C5: C3 1.52, O6 1.41, H17 1.09, H18 1.09
O6: C5 1.41, C7 1.36
C7: O6 1.36, O8 1.20, C9 1.50
O8: C7 1.20
C9: C7 1.50, C10 1.51, H19 1.08, H20 1.09
C10: C9 1.51, O11 1.19, O12 1.36
O11: C10 1.19
O12: C10 1.36, O13 1.45
O13: O12 1.45, H21 0.97

Angles: C1–O2–C3 114°, O2–C3–O4 125°, O2–C3–C5 111°, O4–C3–C5 125°, C3–C5–O6 111°, C5–O6–C7 115°, O6–C7–O8 123°, O6–C7–C9 110°, O8–C7–C9 126°, C7–C9–C10 114°, C9–C10–O11 125°, C9–C10–O12 118°, O11–C10–O12 118°, C10–O12–O13 111°

atom x y z
C1 -2.22 1.46 -2.62
O2 -1.43 0.28 -2.41
C3 -0.65 0.33 -1.34
O4 -0.58 1.27 -0.58
C5 0.16 -0.95 -1.21
O6 0.93 -0.95 -0.03
C7 0.24 -1.26 1.10
O8 -0.91 -1.59 1.10
C9 1.14 -1.18 2.30
C10 2.23 -0.14 2.17
O11 3.40 -0.37 2.24
O12 1.85 1.15 1.97
O13 0.41 1.28 2.00
H14 -2.79 1.25 -3.52
H15 -1.58 2.32 -2.76
H16 -2.88 1.62 -1.78
H17 0.86 -1.00 -2.04
H18 -0.52 -1.80 -1.25
H19 0.51 -0.98 3.16
H20 1.64 -2.14 2.43
H21 0.21 1.41 1.06